Effects of one substituent (calculated, isolated molecules, 298.15 K, from a machine-learned potential, ±3 kJ/mol)

**Bond dissociation enthalpy**

| substituent | molecule | product | bond dissociation enthalpy (kJ/mol) |
| --- | --- | --- | --- |
| vinyl | C=CCC(=O)NCCC | C=C[CH]C(=O)NCCC + [H] | 352.2 |
| hydroxy | CCCNC(=O)CO | CCCNC(=O)[CH]O + [H] | 355.8 |
| acetamido | CCCNC(=O)CNC(C)=O | CCCNC(=O)[CH]NC(C)=O + [H] | 357.8 |
| ethynyl | C#CCC(=O)NCCC | C#C[CH]C(=O)NCCC + [H] | 363.5 |
| amino | CCCNC(=O)CN | CCCNC(=O)[CH]N + [H] | 366.8 |
| phenyl | CCCNC(=O)Cc1ccccc1 | CCCNC(=O)[CH]c1ccccc1 + [H] | 373.9 |
| methoxy | CCCNC(=O)COC | CCCNC(=O)[CH]OC + [H] | 374.6 |
| methylthio | CCCNC(=O)CSC | CCCNC(=O)[CH]SC + [H] | 375.2 |
| formyl | CCCNC(=O)CC=O | CCCNC(=O)[CH]C=O + [H] | 375.9 |
| dimethylamino | CCCNC(=O)CN(C)C | CCCNC(=O)[CH]N(C)C + [H] | 376.0 |
| mercapto | CCCNC(=O)CS | CCCNC(=O)[CH]S + [H] | 379.9 |
| acetyl | CCCNC(=O)CC(C)=O | CCCNC(=O)[CH]C(C)=O + [H] | 380.2 |
| cyclopropyl | CCCNC(=O)CC1CC1 | CCCNC(=O)[CH]C1CC1 + [H] | 383.2 |
| cyano | CCCNC(=O)CC#N | CCCNC(=O)[CH]C#N + [H] | 383.4 |
| methoxycarbonyl | CCCNC(=O)CC(=O)OC | CCCNC(=O)[CH]C(=O)OC + [H] | 387.8 |
| carboxy | CCCNC(=O)CC(=O)O | CCCNC(=O)[CH]C(=O)O + [H] | 388.7 |
| carbamoyl | CCCNC(=O)CC(N)=O | CCCNC(=O)[CH]C(N)=O + [H] | 389.1 |
| acetoxy | CCCNC(=O)COC(C)=O | CCCNC(=O)[CH]OC(C)=O + [H] | 389.5 |
| peroxycarboxy | CCCNC(=O)CC(=O)OO | CCCNC(=O)[CH]C(=O)OO + [H] | 389.6 |
| chloro | CCCNC(=O)CCl | CCCNC(=O)[CH]Cl + [H] | 390.9 |
| methyl | CCCNC(=O)CC | C[CH]C(=O)NCCC + [H] | 391.0 |
| bromo | CCCNC(=O)CBr | CCCNC(=O)[CH]Br + [H] | 395.5 |
| ethyl | CCCNC(=O)CCC | CC[CH]C(=O)NCCC + [H] | 396.0 |
| isopropyl | CCCNC(=O)CC(C)C | CCCNC(=O)[CH]C(C)C + [H] | 397.6 |
| tert-butyl | CCCNC(=O)CC(C)(C)C | CCCNC(=O)[CH]C(C)(C)C + [H] | 399.4 |
| fluoro | CCCNC(=O)CF | CCCNC(=O)[CH]F + [H] | 399.9 |
| chloromethyl | CCCNC(=O)CCCl | CCCNC(=O)[CH]CCl + [H] | 400.7 |
| nitro | CCCNC(=O)C[N+](=O)[O-] | CCCNC(=O)[CH][N+](=O)[O-] + [H] | 401.2 |
| aminomethyl | CCCNC(=O)CCN | CCCNC(=O)[CH]CN + [H] | 401.9 |
| hydroxymethyl | CCCNC(=O)CCO | CCCNC(=O)[CH]CO + [H] | 402.4 |
| benzyl | CCCNC(=O)CCc1ccccc1 | CCCNC(=O)[CH]Cc1ccccc1 + [H] | 403.4 |
| 2-hydroxyethyl | CCCNC(=O)CCCO | CCCNC(=O)[CH]CCO + [H] | 403.8 |
| methylsulfinyl | CCCNC(=O)CS(C)=O | CCCNC(=O)[CH]S(C)=O + [H] | 407.1 |
| phosphono | CCCNC(=O)CP(=O)(O)O | CCCNC(=O)[CH]P(=O)(O)O + [H] | 409.8 |
| H | CCCNC(C)=O | [CH2]C(=O)NCCC + [H] | 411.9 |
| trifluoromethyl | CCCNC(=O)CC(F)(F)F | CCCNC(=O)[CH]C(F)(F)F + [H] | 419.4 |
| methylsulfonyl | CCCNC(=O)CS(C)(=O)=O | CCCNC(=O)[CH]S(C)(=O)=O + [H] | 420.2 |

**Imine formation with methylamine with CN**

| substituent | molecule | product | reaction enthalpy (kJ/mol) |
| --- | --- | --- | --- |
| nitro | N#Cc1cccc(C(=O)C[N+](=O)[O-])c1 | CN=C(C[N+](=O)[O-])c1cccc(C#N)c1 + O | -11.6 |
| bromo | N#Cc1cccc(C(=O)CBr)c1 | CN=C(CBr)c1cccc(C#N)c1 + O | -10.1 |
| trifluoromethyl | N#Cc1cccc(C(=O)CC(F)(F)F)c1 | CN=C(CC(F)(F)F)c1cccc(C#N)c1 + O | -9.3 |
| carboxy | N#Cc1cccc(C(=O)CC(=O)O)c1 | CN=C(CC(=O)O)c1cccc(C#N)c1 + O | -9.1 |
| chloro | N#Cc1cccc(C(=O)CCl)c1 | CN=C(CCl)c1cccc(C#N)c1 + O | -9.1 |
| methylsulfonyl | CS(=O)(=O)CC(=O)c1cccc(C#N)c1 | CN=C(CS(C)(=O)=O)c1cccc(C#N)c1 + O | -9.1 |
| methoxycarbonyl | COC(=O)CC(=O)c1cccc(C#N)c1 | CN=C(CC(=O)OC)c1cccc(C#N)c1 + O | -8.8 |
| vinyl | C=CCC(=O)c1cccc(C#N)c1 | C=CCC(=NC)c1cccc(C#N)c1 + O | -8.5 |
| cyano | N#CCC(=O)c1cccc(C#N)c1 | CN=C(CC#N)c1cccc(C#N)c1 + O | -8.0 |
| fluoro | N#Cc1cccc(C(=O)CF)c1 | CN=C(CF)c1cccc(C#N)c1 + O | -7.0 |
| ethynyl | C#CCC(=O)c1cccc(C#N)c1 | C#CCC(=NC)c1cccc(C#N)c1 + O | -6.0 |
| acetoxy | CC(=O)OCC(=O)c1cccc(C#N)c1 | CN=C(COC(C)=O)c1cccc(C#N)c1 + O | -4.9 |
| mercapto | N#Cc1cccc(C(=O)CS)c1 | CN=C(CS)c1cccc(C#N)c1 + O | -4.9 |
| phenyl | N#Cc1cccc(C(=O)Cc2ccccc2)c1 | CN=C(Cc1ccccc1)c1cccc(C#N)c1 + O | -4.7 |
| dimethylamino | CN(C)CC(=O)c1cccc(C#N)c1 | CN=C(CN(C)C)c1cccc(C#N)c1 + O | -3.5 |
| methoxy | COCC(=O)c1cccc(C#N)c1 | CN=C(COC)c1cccc(C#N)c1 + O | -3.4 |
| benzyl | N#Cc1cccc(C(=O)CCc2ccccc2)c1 | CN=C(CCc1ccccc1)c1cccc(C#N)c1 + O | -3.3 |
| H | CC(=O)c1cccc(C#N)c1 | CN=C(C)c1cccc(C#N)c1 + O | -3.2 |
| isopropyl | CC(C)CC(=O)c1cccc(C#N)c1 | CN=C(CC(C)C)c1cccc(C#N)c1 + O | -2.8 |
| acetamido | CC(=O)NCC(=O)c1cccc(C#N)c1 | CN=C(CNC(C)=O)c1cccc(C#N)c1 + O | -1.5 |
| ethyl | CCCC(=O)c1cccc(C#N)c1 | CCCC(=NC)c1cccc(C#N)c1 + O | -1.5 |
| methylthio | CSCC(=O)c1cccc(C#N)c1 | CN=C(CSC)c1cccc(C#N)c1 + O | -1.4 |
| cyclopropyl | N#Cc1cccc(C(=O)CC2CC2)c1 | CN=C(CC1CC1)c1cccc(C#N)c1 + O | -1.4 |
| carbamoyl | N#Cc1cccc(C(=O)CC(N)=O)c1 | CN=C(CC(N)=O)c1cccc(C#N)c1 + O | -1.4 |
| tert-butyl | CC(C)(C)CC(=O)c1cccc(C#N)c1 | CN=C(CC(C)(C)C)c1cccc(C#N)c1 + O | -1.2 |
| hydroxymethyl | N#Cc1cccc(C(=O)CCO)c1 | CN=C(CCO)c1cccc(C#N)c1 + O | -0.4 |
| methyl | CCC(=O)c1cccc(C#N)c1 | CCC(=NC)c1cccc(C#N)c1 + O | 0.8 |
| amino | N#Cc1cccc(C(=O)CN)c1 | CN=C(CN)c1cccc(C#N)c1 + O | 4.2 |
| aminomethyl | N#Cc1cccc(C(=O)CCN)c1 | CN=C(CCN)c1cccc(C#N)c1 + O | 4.6 |
| hydroxy | N#Cc1cccc(C(=O)CO)c1 | CN=C(CO)c1cccc(C#N)c1 + O | 13.7 |

**Proton affinity**

| substituent | molecule | product | proton affinity (kJ/mol) |
| --- | --- | --- | --- |
| carbamoyl | NC(=O)CCC(=O)C(N)=O | NC(=O)C(=O)CCC(N)=[OH+] | 905.4 |
| H | NC(=O)CCC=O | NC(=[OH+])CCC=O | 907.3 |
| hydroxy | NC(=O)CCC(=O)O | NC(=[OH+])CCC(=O)O | 914.2 |
| mercapto | NC(=O)CCC(=O)S | NC(=[OH+])CCC(=O)S | 916.0 |
| silyl | NC(=O)CCC(=O)[SiH3] | NC(=[OH+])CCC(=O)[SiH3] | 920.4 |
| 4-(trifluoromethyl)phenyl | NC(=O)CCC(=O)c1ccc(C(F)(F)F)cc1 | NC(=[OH+])CCC(=O)c1ccc(C(F)(F)F)cc1 | 921.1 |
| methyl | CC(=O)CCC(N)=O | CC(=O)CCC(N)=[OH+] | 926.1 |
| acetamido | CC(=O)NC(=O)CCC(N)=O | CC(=O)NC(=O)CCC(N)=[OH+] | 934.7 |
| cyclopropyl | NC(=O)CCC(=O)C1CC1 | NC(=[OH+])CCC(=O)C1CC1 | 939.8 |
| amino | NC(=O)CCC(N)=O | NC(=O)CCC(N)=[OH+] | 950.6 |